# Calculated proton affinities of CC(=O)OC1CC(C=O)CCC1C(N)=O (isolated molecules, 298.15 K, ±3 kJ/mol)

| ion formed | atom | proton affinity (kJ/mol) |
| --- | --- | --- |
| CC(=[OH+])OC1CC(C=O)CCC1C(N)=O | O | 876 |